Tautomeric equilibria (calculated, gas phase, 298.15 K, ±2 kJ/mol)

| tautomer A | tautomer B | ΔH (A to B) (kJ/mol) | ΔG (A to B) (kJ/mol) |
| --- | --- | --- | --- |
| COC(=O)N=C(O)NC=C(C)O | COC(=O)NC(=O)NCC(C)=O | -79.2 | -83.9 |
| COC(O)=NC(O)=NC=C(C)O | COC(=O)NC(=O)NCC(C)=O | -129.5 | -137.1 |
| COC(=O)NC(=O)NC=C(C)O | COC(=O)NC(=O)NCC(C)=O | -36.8 | -38.7 |
| COC(O)=NC(O)=NCC(C)=O | COC(=O)NC(=O)NCC(C)=O | -108.8 | -114.3 |